Molecules relaxed and distorted: calculated positions (Å); atoms in the order of the SMILES, hydrogens last

C[S@](=O)[C@@H](O)CC(=O)CC1CCC1

7.439 eV higher:
C1: at (-2.720, -3.600, -0.992)
S2: at (-1.488, -2.317, -1.780)
O3: at (-0.880, -3.086, -3.050)
C4: at (-0.054, -2.813, -0.653)
O5: at (0.462, -3.873, -1.083)
C6: at (0.781, -1.579, -0.751)
C7: at (0.192, -0.002, 0.090)
O8: at (-0.938, -0.164, 0.554)
C9: at (0.970, 1.073, -0.180)
C10: at (0.393, 2.228, 0.624)
C11: at (0.930, 3.587, 0.332)
C12: at (0.469, 3.704, 1.885)
C13: at (0.546, 2.230, 2.020)
H14: at (-2.149, -4.505, -0.989)
H15: at (-3.241, -3.204, 0.105)
H16: at (-3.491, -3.669, -1.818)
H17: at (-0.195, -2.691, 0.446)
H18: at (0.321, -3.852, -2.091)
H19: at (1.796, -1.653, -0.135)
H20: at (0.899, -1.242, -1.842)
H21: at (1.955, 1.010, 0.167)
H22: at (0.918, 1.471, -1.439)
H23: at (-0.702, 2.523, 0.200)
H24: at (1.978, 3.383, 0.488)
H25: at (0.724, 4.355, -0.236)
H26: at (-0.401, 4.400, 2.019)
H27: at (1.256, 4.336, 2.656)
H28: at (-0.410, 1.752, 2.673)
H29: at (1.365, 1.652, 2.524)

Relaxed:
C1: at (-2.614, -3.555, -0.989)
S2: at (-1.522, -2.377, -1.781)
O3: at (-1.002, -3.045, -3.018)
C4: at (-0.091, -2.618, -0.625)
O5: at (0.539, -3.790, -1.031)
C6: at (0.803, -1.398, -0.723)
C7: at (0.178, -0.175, -0.088)
O8: at (-0.868, -0.252, 0.523)
C9: at (0.921, 1.129, -0.253)
C10: at (0.320, 2.270, 0.530)
C11: at (1.047, 3.633, 0.524)
C12: at (0.632, 3.801, 2.003)
C13: at (0.440, 2.270, 2.069)
H14: at (-2.074, -4.489, -0.847)
H15: at (-2.943, -3.134, -0.040)
H16: at (-3.463, -3.699, -1.653)
H17: at (-0.487, -2.734, 0.381)
H18: at (0.364, -3.858, -1.991)
H19: at (1.747, -1.613, -0.218)
H20: at (1.055, -1.190, -1.767)
H21: at (1.965, 0.968, 0.033)
H22: at (0.940, 1.355, -1.325)
H23: at (-0.726, 2.401, 0.251)
H24: at (2.125, 3.493, 0.437)
H25: at (0.726, 4.383, -0.195)
H26: at (-0.322, 4.319, 2.085)
H27: at (1.346, 4.258, 2.684)
H28: at (-0.394, 1.872, 2.641)
H29: at (1.361, 1.774, 2.384)

C#C/C=N\CO

0.215 eV higher:
C1: at (-1.028, -0.990, 2.084)
C2: at (-0.079, -0.623, 1.497)
C3: at (1.075, -0.136, 0.777)
N4: at (1.038, 0.259, -0.462)
C5: at (-0.208, 0.432, -1.126)
O6: at (-0.016, 0.563, -2.476)
H7: at (-1.924, -1.316, 2.625)
H8: at (2.046, -0.273, 1.257)
H9: at (-0.696, 1.371, -0.700)
H10: at (-0.882, -0.390, -0.903)
H11: at (0.775, 1.122, -2.612)

Relaxed:
C1: at (-1.065, -0.998, 2.096)
C2: at (-0.092, -0.627, 1.483)
C3: at (1.065, -0.181, 0.759)
N4: at (1.056, 0.314, -0.416)
C5: at (-0.215, 0.459, -1.094)
O6: at (-0.015, 0.540, -2.478)
H7: at (-1.921, -1.324, 2.632)
H8: at (2.021, -0.272, 1.265)
H9: at (-0.696, 1.363, -0.704)
H10: at (-0.876, -0.391, -0.922)
H11: at (0.739, 1.115, -2.620)

C#CCC(=O)OC(=O)CS(C)(=O)=O

Relaxed:
C1: at (0.899, 2.282, -0.703)
C2: at (1.355, 1.354, -1.320)
C3: at (1.843, 0.213, -2.080)
C4: at (0.750, -0.744, -2.510)
O5: at (0.708, -1.292, -3.561)
O6: at (-0.326, -0.935, -1.627)
C7: at (-0.093, -1.147, -0.313)
O8: at (0.994, -1.315, 0.170)
C9: at (-1.379, -1.218, 0.464)
S10: at (-1.685, 0.224, 1.488)
C11: at (-0.271, 0.325, 2.534)
O12: at (-1.708, 1.374, 0.639)
O13: at (-2.823, -0.110, 2.287)
H14: at (0.471, 3.093, -0.166)
H15: at (2.337, 0.529, -2.995)
H16: at (2.557, -0.358, -1.485)
H17: at (-2.248, -1.272, -0.185)
H18: at (-1.347, -2.075, 1.134)
H19: at (-0.473, 1.162, 3.197)
H20: at (-0.180, -0.596, 3.102)
H21: at (0.613, 0.510, 1.931)

7.817 eV higher:
C1: at (0.955, 2.337, -0.812)
C2: at (1.322, 1.410, -1.270)
C3: at (1.896, 0.235, -2.134)
C4: at (0.801, -0.796, -2.521)
O5: at (0.778, -1.267, -3.567)
O6: at (-0.408, -0.950, -1.592)
C7: at (-0.004, -1.104, -0.150)
O8: at (1.052, -1.266, 0.063)
C9: at (-1.340, -1.093, 0.469)
S10: at (-1.673, 0.353, 1.397)
C11: at (-0.246, 0.341, 2.616)
O12: at (-1.707, 1.354, 0.758)
O13: at (-2.753, -0.019, 2.263)
H14: at (0.457, 2.980, -0.146)
H15: at (2.160, 0.469, -3.010)
H16: at (2.582, -0.249, -1.563)
H17: at (-2.148, -1.209, -0.242)
H18: at (-1.260, -2.119, 1.199)
H19: at (-0.501, 1.129, 3.099)
H20: at (-0.234, -0.595, 3.119)
H21: at (0.630, 0.461, 1.811)

O=C(CC1CCC1)NCc1ccc([N+](=O)[O-])cc1

0.662 eV higher:
O1: at (2.170, -1.196, 0.891)
C2: at (1.960, 0.053, 0.874)
C3: at (2.714, 0.990, -0.042)
C4: at (2.467, 0.518, -1.518)
C5: at (1.125, 0.687, -2.147)
C6: at (1.820, 1.047, -3.456)
C7: at (3.088, 1.412, -2.645)
N8: at (1.071, 0.669, 1.665)
C9: at (0.228, -0.161, 2.631)
C10: at (-1.125, -0.516, 1.974)
C11: at (-2.287, -0.116, 2.587)
C12: at (-3.546, -0.475, 2.013)
C13: at (-3.511, -1.260, 0.862)
N14: at (-4.833, -1.647, 0.294)
O15: at (-5.819, -1.275, 0.828)
O16: at (-4.793, -2.346, -0.714)
C17: at (-2.332, -1.698, 0.247)
C18: at (-1.119, -1.369, 0.862)
H19: at (2.373, 2.002, 0.056)
H20: at (3.749, 0.931, 0.190)
H21: at (2.854, -0.520, -1.579)
H22: at (0.597, 1.552, -1.746)
H23: at (0.421, -0.187, -2.135)
H24: at (1.418, 1.791, -4.093)
H25: at (2.004, 0.189, -4.039)
H26: at (4.071, 1.132, -3.054)
H27: at (3.072, 2.464, -2.379)
H28: at (0.790, 1.625, 1.546)
H29: at (0.817, -1.032, 2.853)
H30: at (0.023, 0.433, 3.473)
H31: at (-2.293, 0.521, 3.431)
H32: at (-4.455, -0.108, 2.405)
H33: at (-2.427, -2.343, -0.582)
H34: at (-0.233, -1.744, 0.418)

Relaxed:
O1: at (2.178, -1.154, 0.902)
C2: at (1.963, 0.048, 0.877)
C3: at (2.699, 0.973, -0.065)
C4: at (2.502, 0.524, -1.499)
C5: at (1.106, 0.684, -2.142)
C6: at (1.818, 1.039, -3.467)
C7: at (3.075, 1.390, -2.641)
N8: at (1.040, 0.635, 1.684)
C9: at (0.218, -0.143, 2.590)
C10: at (-1.107, -0.541, 1.990)
C11: at (-2.303, -0.103, 2.554)
C12: at (-3.527, -0.463, 2.003)
C13: at (-3.525, -1.266, 0.875)
N14: at (-4.812, -1.648, 0.280)
O15: at (-5.830, -1.240, 0.820)
O16: at (-4.788, -2.351, -0.719)
C17: at (-2.353, -1.721, 0.287)
C18: at (-1.142, -1.355, 0.854)
H19: at (2.364, 2.006, 0.053)
H20: at (3.758, 0.930, 0.201)
H21: at (2.839, -0.509, -1.599)
H22: at (0.587, 1.553, -1.733)
H23: at (0.433, -0.171, -2.128)
H24: at (1.381, 1.817, -4.087)
H25: at (1.982, 0.149, -4.072)
H26: at (4.049, 1.123, -3.043)
H27: at (3.079, 2.444, -2.362)
H28: at (0.828, 1.606, 1.545)
H29: at (0.794, -1.032, 2.842)
H30: at (0.056, 0.432, 3.501)
H31: at (-2.281, 0.523, 3.436)
H32: at (-4.463, -0.134, 2.424)
H33: at (-2.405, -2.349, -0.587)
H34: at (-0.212, -1.704, 0.425)

CC#C[C@H]1CN1

3.523 eV higher:
C1: at (0.723, -2.864, 0.325)
C2: at (0.463, -1.330, -0.059)
C3: at (0.170, -0.116, -0.280)
C4: at (-0.057, 1.160, -0.573)
C5: at (-1.162, 1.993, -0.205)
N6: at (0.048, 2.307, 0.271)
H7: at (-0.081, -3.220, 0.634)
H8: at (0.902, -3.124, -0.673)
H9: at (1.563, -2.608, 1.018)
H10: at (0.197, 1.587, -1.721)
H11: at (-1.920, 1.332, 0.509)
H12: at (-1.667, 2.661, -0.685)
H13: at (0.104, 1.925, 1.138)

Relaxed:
C1: at (0.753, -2.647, 0.272)
C2: at (0.479, -1.251, -0.058)
C3: at (0.252, -0.101, -0.342)
C4: at (0.002, 1.281, -0.667)
C5: at (-1.205, 1.950, -0.120)
N6: at (0.124, 2.303, 0.393)
H7: at (-0.081, -3.088, 0.813)
H8: at (0.914, -3.226, -0.635)
H9: at (1.645, -2.729, 0.890)
H10: at (0.378, 1.612, -1.624)
H11: at (-1.855, 1.352, 0.503)
H12: at (-1.683, 2.723, -0.701)
H13: at (0.277, 1.825, 1.274)

O=C(O)CC(=O)c1ccc(C(F)(F)F)cc1

4.027 eV higher:
O1: at (-2.841, -2.235, -0.437)
C2: at (-2.731, -1.524, 0.527)
O3: at (-2.427, -1.985, 1.752)
C4: at (-2.915, -0.028, 0.537)
C5: at (-1.720, 0.713, 1.119)
O6: at (-1.847, 1.393, 2.113)
C7: at (-0.399, 0.591, 0.433)
C8: at (-0.252, -0.070, -0.787)
C9: at (0.998, -0.152, -1.389)
C10: at (2.427, 0.603, -0.584)
C11: at (3.452, 0.291, -1.402)
F12: at (4.023, -0.878, -1.082)
F13: at (3.382, 0.336, -2.737)
F14: at (4.288, 1.256, -1.012)
C15: at (1.961, 1.090, 0.448)
C16: at (0.714, 1.171, 1.045)
H17: at (-2.322, -2.942, 1.672)
H18: at (-3.110, 0.292, -0.484)
H19: at (-3.768, 0.216, 1.166)
H20: at (-1.099, -0.527, -1.278)
H21: at (1.114, -0.659, -2.335)
H22: at (2.823, 1.541, 0.917)
H23: at (0.578, 1.682, 1.986)

Relaxed:
O1: at (-2.841, -2.235, -0.437)
C2: at (-2.731, -1.524, 0.527)
O3: at (-2.427, -1.985, 1.752)
C4: at (-2.915, -0.028, 0.537)
C5: at (-1.720, 0.713, 1.119)
O6: at (-1.847, 1.393, 2.113)
C7: at (-0.399, 0.591, 0.433)
C8: at (-0.252, -0.070, -0.787)
C9: at (0.998, -0.152, -1.389)
C10: at (2.097, 0.428, -0.770)
C11: at (3.452, 0.291, -1.402)
F12: at (4.023, -0.878, -1.082)
F13: at (3.382, 0.336, -2.737)
F14: at (4.288, 1.256, -1.012)
C15: at (1.961, 1.090, 0.448)
C16: at (0.714, 1.171, 1.045)
H17: at (-2.322, -2.942, 1.672)
H18: at (-3.110, 0.292, -0.484)
H19: at (-3.768, 0.216, 1.166)
H20: at (-1.099, -0.527, -1.278)
H21: at (1.114, -0.659, -2.335)
H22: at (2.823, 1.541, 0.917)
H23: at (0.578, 1.682, 1.986)

N#C[C@H]1C[C@H]1c1ccccc1

Relaxed:
N1: at (-3.013, -0.422, -1.146)
C2: at (-2.526, -0.600, -0.111)
C3: at (-1.927, -0.813, 1.178)
C4: at (-0.866, -1.883, 1.320)
C5: at (-0.469, -0.445, 1.391)
C6: at (0.320, 0.184, 0.294)
C7: at (1.445, -0.454, -0.226)
C8: at (2.200, 0.151, -1.227)
C9: at (1.832, 1.398, -1.718)
C10: at (0.708, 2.039, -1.207)
C11: at (-0.041, 1.435, -0.204)
H12: at (-2.600, -0.663, 2.008)
H13: at (-0.611, -2.419, 0.418)
H14: at (-0.884, -2.468, 2.225)
H15: at (-0.270, -0.058, 2.381)
H16: at (1.730, -1.425, 0.155)
H17: at (3.070, -0.353, -1.622)
H18: at (2.414, 1.866, -2.499)
H19: at (0.410, 3.002, -1.594)
H20: at (-0.923, 1.928, 0.182)

10.709 eV higher:
N1: at (-2.971, -0.473, -1.280)
C2: at (-2.473, -0.654, -0.060)
C3: at (-1.889, -0.843, 1.350)
C4: at (-0.792, -1.894, 1.450)
C5: at (-0.479, -0.559, 1.251)
C6: at (0.170, 0.244, 0.270)
C7: at (1.423, -0.500, -0.261)
C8: at (2.105, 0.155, -1.249)
C9: at (1.745, 1.421, -1.527)
C10: at (0.684, 2.012, -1.370)
C11: at (-0.264, 1.224, -0.154)
H12: at (-2.553, -0.773, 1.968)
H13: at (-0.786, -2.461, 0.380)
H14: at (-0.882, -2.495, 2.054)
H15: at (-0.522, -0.196, 2.250)
H16: at (1.676, -1.483, 0.170)
H17: at (3.136, -0.416, -1.565)
H18: at (2.302, 1.716, -2.529)
H19: at (0.294, 2.902, -1.776)
H20: at (-0.845, 1.854, 0.257)